Calculated reaction energies (gas phase, 298.15 K, from a machine-learned potential, ±4 kJ/mol)

{"reaction": "CC + O=CNC1CCNCO1 = CC(=O)NC1CCNCO1 + C", "type": "reverse of the exchange of groups with methane", "delta_h_kj_per_mol": -18, "gibbs_energy_of_reaction_kj_per_mol": -14}
{"reaction": "CC(=O)NC1CCNc2nc3c([N+](=O)[O-])cccc3nc2C1 + O = CC(=O)NC1CCNc2nc3ccccc3nc2C1 + O[N+](=O)[O-]", "type": "reverse of the nitration of the aromatic ring with nitric acid", "delta_h_kj_per_mol": 107, "gibbs_energy_of_reaction_kj_per_mol": 100}
{"reaction": "CC(=O)O + NC1CCNc2nc3ccccc3nc2C1 = CC(=O)NC1CCNc2nc3ccccc3nc2C1 + O", "type": "reverse of the hydrolysis of the C(=O)-N bond", "delta_h_kj_per_mol": -20, "gibbs_energy_of_reaction_kj_per_mol": -15}